# Proton affinities (calculated, isolated molecules, 298.15 K, machine-learned potential, ±0.5 kcal/mol)

## CSCCCCCCO

{"ion_formed": "C[SH+]CCCCCCO", "atom": "S", "proton_affinity_kcal_per_mol": 204.0}

## CSCCCCCF

{"ion_formed": "C[SH+]CCCCCF", "atom": "S", "proton_affinity_kcal_per_mol": 203.8}